## Computed enthalpies of isomers of C17H24S (isolated molecules, 298.15 K, ±0.3 kcal/mol)

isomer	relative enthalpy (kcal/mol)
C[C@H](c1ccccc1)[C@]12CCCCC[C@H]1CCS2	0.0
C[C@H](c1ccccc1)[C@@]12CCCCC[C@@H]1CCS2	1.1
C[C@H](c1ccccc1)[C@]12CCCCC[C@@H]1CCS2	1.2
C[C@H](c1ccccc1)[C@@]12CCCCC[C@H]1CCS2	2.3